Conformers (computed, isolated molecules, atoms numbered as in the SMILES, hydrogens last, from a machine-learned potential, ±0.4 kJ/mol)

CC(C)[C@@H]1CN(N)CCO1:

{"conformer": "1", "shape": "C1-C2-C4-C5 -173°; C5-N6-N7-H21 -85°; C2 on C4 equatorial; N7 on N6 axial", "relative_energy_kj_per_mol": 0.00}
{"conformer": "2", "shape": "C1-C2-C4-C5 -174°; C5-N6-N7-H21 88°; C2 on C4 equatorial; N7 on N6 axial", "relative_energy_kj_per_mol": 0.17}
{"conformer": "3", "shape": "C1-C2-C4-C5 -173°; C5-N6-N7-H21 -173°; C2 on C4 equatorial; N7 on N6 axial", "relative_energy_kj_per_mol": 8.14}
{"conformer": "4", "shape": "C1-C2-C4-C5 -61°; C5-N6-N7-H21 -154°", "relative_energy_kj_per_mol": 19.51}
{"conformer": "5", "shape": "C1-C2-C4-C5 -62°; C5-N6-N7-H21 42°", "relative_energy_kj_per_mol": 21.31}

OB(O)CO[C@@H]1C[C@@H]2SCCC[C@@H]2N1:

{"conformer": "1", "shape": "H15-O1-B2-O3 179°; O1-B2-O3-H16 178°; O1-B2-C4-O5 -18°; B2-C4-O5-C6 155°; C4-O5-C6-C7 -81°; C7 on C8 equatorial; N14 on C13 axial; hydrogen bond O1-H···O5 2.18 Å", "relative_energy_kj_per_mol": 0.00}
{"conformer": "2", "shape": "H15-O1-B2-O3 179°; O1-B2-O3-H16 0°; O1-B2-C4-O5 1°; B2-C4-O5-C6 -179°; C4-O5-C6-C7 -170°; hydrogen bond O1-H···O5 2.16 Å", "relative_energy_kj_per_mol": 3.16}
{"conformer": "3", "shape": "H15-O1-B2-O3 0°; O1-B2-O3-H16 -180°; O1-B2-C4-O5 -175°; B2-C4-O5-C6 -172°; C4-O5-C6-C7 -68°; hydrogen bond O3-H···O5 2.16 Å", "relative_energy_kj_per_mol": 10.09}
{"conformer": "4", "shape": "H15-O1-B2-O3 179°; O1-B2-O3-H16 179°; O1-B2-C4-O5 173°; B2-C4-O5-C6 -79°; C4-O5-C6-C7 -87°; C7 on C8 equatorial; N14 on C13 axial; hydrogen bond O3-H···O5 2.28 Å", "relative_energy_kj_per_mol": 10.14}
{"conformer": "5", "shape": "H15-O1-B2-O3 180°; O1-B2-O3-H16 179°; O1-B2-C4-O5 -3°; B2-C4-O5-C6 177°; C4-O5-C6-C7 -172°; hydrogen bond O1-H···O5 2.15 Å", "relative_energy_kj_per_mol": 13.08}

OB(O)CO[C@@H]1C[C@H]2SCCC[C@H]2N1:

{"conformer": "1", "shape": "H15-O1-B2-O3 179°; O1-B2-O3-H16 180°; O1-B2-C4-O5 -179°; B2-C4-O5-C6 -178°; C4-O5-C6-C7 -176°; C7 on C8 equatorial; N14 on C13 axial; hydrogen bond O3-H···O5 2.15 Å", "relative_energy_kj_per_mol": 0.00}
{"conformer": "2", "shape": "H15-O1-B2-O3 0°; O1-B2-O3-H16 180°; O1-B2-C4-O5 179°; B2-C4-O5-C6 175°; C4-O5-C6-C7 -180°; hydrogen bond O3-H···O5 2.14 Å", "relative_energy_kj_per_mol": 1.51}
{"conformer": "3", "shape": "H15-O1-B2-O3 -180°; O1-B2-O3-H16 -180°; O1-B2-C4-O5 4°; B2-C4-O5-C6 -174°; C4-O5-C6-C7 -70°; C7 on C8 equatorial; N14 on C13 axial; hydrogen bond O1-H···O5 2.11 Å", "relative_energy_kj_per_mol": 11.77}
{"conformer": "4", "shape": "H15-O1-B2-O3 179°; O1-B2-O3-H16 180°; O1-B2-C4-O5 180°; B2-C4-O5-C6 -179°; C4-O5-C6-C7 -178°; hydrogen bond O3-H···O5 2.15 Å", "relative_energy_kj_per_mol": 12.99}
{"conformer": "5", "shape": "H15-O1-B2-O3 1°; O1-B2-O3-H16 1°; O1-B2-C4-O5 -175°; B2-C4-O5-C6 -177°; C4-O5-C6-C7 -176°; C7 on C8 equatorial; N14 on C13 axial", "relative_energy_kj_per_mol": 21.05}